Geometry (computed, gas phase, Å, at the energy minimum):

**N#CCC[C@@H](O)[C@H](O)C(F)F, C6H9F2NO2**

20
N#CCC[C@@H](O)[C@H](O)C(F)F C6H9F2NO2
N -3.7382 0.0639 -0.1510
C -2.8906 -0.6975 -0.3473
C -1.7835 -1.6200 -0.6028
C -0.5010 -0.8719 -0.9671
C -0.0311 0.0488 0.1421
O 0.1589 -0.7643 1.2975
C 1.2928 0.7212 -0.2333
O 2.3609 -0.1894 -0.1628
C 1.5920 1.9269 0.6379
F 1.4919 1.6009 1.9629
F 0.6758 2.8984 0.4049
H -1.6245 -2.2202 0.2908
H -2.0744 -2.2887 -1.4113
H -0.6601 -0.2824 -1.8701
H 0.2823 -1.6005 -1.1764
H -0.7867 0.8152 0.3348
H 0.2467 -0.1853 2.0591
H 1.2362 1.0923 -1.2582
H 2.1625 -0.7735 0.5793
H 2.5899 2.3260 0.4709

Rotational constants (GHz): 1.695, 0.646, 0.560

**N#CCC[C@@H](O)[C@@H](O)CO, C6H11NO3**

21
N#CCC[C@@H](O)[C@@H](O)CO C6H11NO3
N 1.0122 -3.3004 2.8836
C 0.4279 -2.8412 1.9980
C -0.2801 -2.2294 0.8752
C 0.3931 -0.9342 0.4221
C -0.3919 -0.2887 -0.7079
O -1.7112 0.0527 -0.3017
C 0.3087 0.9298 -1.3147
O -0.5248 1.5081 -2.2956
C 0.7457 1.9600 -0.2890
O -0.3572 2.2547 0.5693
H -1.3070 -2.0256 1.1736
H -0.3145 -2.9486 0.0566
H 0.4562 -0.2461 1.2662
H 1.4123 -1.1444 0.0915
H -0.5264 -1.0130 -1.5139
H -1.6231 0.7828 0.3239
H 1.2110 0.5891 -1.8279
H -1.4260 1.4302 -1.9648
H 1.0651 2.8544 -0.8244
H 1.5858 1.5745 0.2948
H -0.1557 3.0352 1.0853

Rotational constants (GHz): 2.586, 0.628, 0.586

**N#CCC[C@@H](O)[C@H](O)OC(F)(F)F, C6H8F3NO3**

21
N#CCC[C@@H](O)[C@H](O)OC(F)(F)F C6H8F3NO3
N -1.5003 1.9925 3.0515
C -1.2837 0.8728 2.8617
C -0.9996 -0.5315 2.5640
C -0.9624 -0.7916 1.0575
C 0.1129 0.0199 0.3662
O 1.3625 -0.3607 0.9271
C 0.1488 -0.2653 -1.1280
O 0.5025 -1.5668 -1.4012
O 1.1351 0.6564 -1.6440
C 0.9504 1.0752 -2.9070
F 1.9699 1.8463 -3.2381
F -0.1748 1.7901 -3.0336
F 0.8691 0.0755 -3.7806
H -1.7645 -1.1457 3.0356
H -0.0400 -0.7880 3.0088
H -1.9289 -0.5502 0.6138
H -0.7740 -1.8511 0.8888
H -0.0660 1.0878 0.5127
H 2.0196 0.2874 0.6590
H -0.8088 -0.0683 -1.6056
H 1.2323 -1.7846 -0.8084

Rotational constants (GHz): 1.489, 0.380, 0.344

**N#CCC[C@@H](O)[C@@H](O)c1ccc(C#N)cc1, C12H12N2O2**

28
N#CCC[C@@H](O)[C@@H](O)c1ccc(C#N)cc1 C12H12N2O2
N -2.1547 3.2610 -1.4139
C -1.6431 3.1512 -0.3826
C -0.9491 2.9634 0.8925
C -0.1957 1.6323 0.9251
C 0.8118 1.5179 -0.2018
O 1.7330 2.5996 -0.0490
C 1.6014 0.2017 -0.1692
O 2.3856 0.1392 1.0006
C 0.6945 -0.9973 -0.2361
C -0.0277 -1.2440 -1.4047
C -0.9117 -2.3087 -1.4788
C -1.0709 -3.1486 -0.3744
C -1.9820 -4.2546 -0.4401
N -2.7174 -5.1480 -0.4893
C -0.3418 -2.9172 0.7919
C 0.5354 -1.8429 0.8586
H -1.6826 3.0046 1.6957
H -0.2557 3.7916 1.0254
H 0.3225 1.5451 1.8797
H -0.9019 0.8058 0.8534
H 0.2941 1.5969 -1.1622
H 2.1367 2.7865 -0.8990
H 2.2511 0.1931 -1.0547
H 2.8054 1.0015 1.0861
H 0.0994 -0.6012 -2.2662
H -1.4752 -2.4956 -2.3810
H -0.4659 -3.5772 1.6379
H 1.1046 -1.6565 1.7561

Rotational constants (GHz): 0.848, 0.294, 0.246

**N#CCC[C@@H](O)[C@H](O)c1ccc(C#N)cc1, C12H12N2O2**

28
N#CCC[C@@H](O)[C@H](O)c1ccc(C#N)cc1 C12H12N2O2
N -1.7616 2.7847 -1.1222
C -2.3478 1.8191 -0.8744
C -3.0583 0.5854 -0.5423
C -2.1675 -0.4866 0.0953
C -1.2269 -1.1906 -0.8719
O -1.9904 -1.5726 -1.9979
C -0.0071 -0.3820 -1.3196
O 0.6286 -1.2386 -2.2701
C 0.9088 -0.0550 -0.1682
C 1.6553 -1.0700 0.4344
C 2.4773 -0.7928 1.5149
C 2.5602 0.5141 2.0022
C 3.4087 0.8041 3.1220
N 4.0926 1.0346 4.0279
C 1.8265 1.5359 1.4003
C 1.0060 1.2481 0.3170
H -3.5093 0.1929 -1.4517
H -3.8615 0.8471 0.1450
H -2.8333 -1.2458 0.5039
H -1.6010 -0.0708 0.9284
H -0.8332 -2.0814 -0.3670
H -1.3659 -1.9019 -2.6518
H -0.3333 0.5380 -1.8079
H 1.3346 -0.7503 -2.6980
H 1.6008 -2.0758 0.0423
H 3.0574 -1.5751 1.9821
H 1.9044 2.5452 1.7767
H 0.4358 2.0400 -0.1497

Rotational constants (GHz): 0.938, 0.305, 0.263

**N#CCC[C@@H](O)[C@H](O)c1ccccc1, C11H13NO2**

27
N#CCC[C@@H](O)[C@H](O)c1ccccc1 C11H13NO2
N -3.2137 -0.4812 1.0741
C -2.7194 -1.1793 0.2958
C -2.0716 -2.0606 -0.6745
C -0.5666 -1.8166 -0.8315
C -0.2038 -0.5653 -1.6174
O -0.9879 -0.5621 -2.7952
C -0.3791 0.7546 -0.8667
O -0.0819 1.7421 -1.8586
C 0.5388 0.8608 0.3225
C 1.9144 1.0082 0.1338
C 2.7683 1.0840 1.2267
C 2.2561 1.0130 2.5193
C 0.8874 0.8718 2.7129
C 0.0304 0.7984 1.6184
H -2.5634 -1.9333 -1.6369
H -2.2411 -3.0845 -0.3437
H -0.1674 -2.6689 -1.3803
H -0.0752 -1.7956 0.1411
H 0.8597 -0.6297 -1.8779
H -0.8569 0.2996 -3.2025
H -1.4172 0.8589 -0.5443
H -0.2180 2.6085 -1.4702
H 2.3084 1.0820 -0.8707
H 3.8315 1.2023 1.0716
H 2.9210 1.0751 3.3692
H 0.4828 0.8262 3.7140
H -1.0356 0.6916 1.7709

Rotational constants (GHz): 0.998, 0.522, 0.413